## Electron affinities of radicals (calculated, gas phase, 298.15 K, machine-learned potential, ±0.02 eV)

radical,anion,electron affinity (eV)
C=Cc1ccc([O])[nH]1,C=Cc1ccc([O-])[nH]1,1.686
C=CC1=CC=C(O)[N]1,C=Cc1ccc(O)[n-]1,1.882
[CH2]C(=O)c1ccc[nH]1,[CH2-]C(=O)c1ccc[nH]1,2.040
CC(C)C1=CC=C[N]1,CC(C)c1ccc[n-]1,2.092
CCC1=CC=C(F)[N]1,CCc1ccc(F)[n-]1,2.120
C=CC1=CC=C[N]1,C=Cc1ccc[n-]1,2.136
C=CCC1=CC=C[N]1,C=CCc1ccc[n-]1,2.144